Computed proton affinities (gas phase, 298.15 K, machine-learned potential, ±1.8 kJ/mol):

**COC(=O)CCS(C)=O**

ion formed: atom | proton affinity (kJ/mol)
COC(=O)CCS(C)=[OH+]: O | 928.2

**COC(=O)CC[SiH3]**

COC(=[OH+])CC[SiH3]: O | 821.7

**COCCBr**

C[OH+]CCBr: O | 808.4

**COCCC#N**

COCCC#[NH+]: N | 805.1
C[OH+]CCC#N: O | 777.1

**COCCC(N)=O**

COCCC(N)=[OH+]: O | 917.8

**COCCC1CC1**

C[OH+]CCC1CC1: O | 842.4

**COCCCC(C)(C)C**

C[OH+]CCCC(C)(C)C: O | 826.3

**COCCCC(C)=O**

COCCCC(C)=[OH+]: O | 915.8

**COCCCC(C)C**

C[OH+]CCCC(C)C: O | 824.5

**COCCCC(N)=O**

COCCCC(N)=[OH+]: O | 946.2

**COCCCC=O**

C[OH+]CCCC=O: O | 888.9

**COCCCCCl**

C[OH+]CCCCCl: O | 851.6